## Vibrations of C=C[C@@H]1C[C@@H](OC(C)=O)OC1=O, C8H10O4, computed (gas phase, harmonic)

Harmonic vibrations (cm^-1): 46, 56, 62, 90, 110, 138, 184, 220, 269, 349, 401, 450, 508, 565, 586, 605, 616, 668, 721, 781, 832, 902, 941, 946, 963, 1016, 1021, 1031, 1034, 1059, 1073, 1116, 1139, 1186, 1222, 1259, 1284, 1305, 1329, 1366, 1385, 1406, 1420, 1460, 1480, 1487, 1494, 1696, 1827, 1865, 3029, 3067, 3080, 3143, 3150, 3152, 3166, 3178, 3185, 3242
Zero-point energy: 109.2 kcal/mol
Entropy at 298.15 K (vibrations below 60 cm^-1 counted as 60): 455.9 J/(mol K)
Rotational constants (GHz): 1.997, 0.525, 0.476